Reaction energies, calculated (isolated molecules, 298.15 K, ±0.04 eV)

reaction	type	reaction enthalpy (eV)	ΔG (eV)
O=C(Oc1ccccc1)c1cc(Cl)c([N+](=O)[O-])c2ccc(C=NO)cc12 + O (water) ⇌ O=C(Oc1ccccc1)c1cc(Cl)cc2ccc(C=NO)cc12 + O[N+](=O)[O-] (nitric acid)	reverse of the nitration of the aromatic ring with nitric acid	0.939	0.882
C=NO + Cc1ccc2cc(Cl)cc(C(=O)Oc3ccccc3)c2c1 ⇌ O=C(Oc1ccccc1)c1cc(Cl)cc2ccc(C=NO)cc12 + C (methane)	reverse of the exchange of groups with methane	-0.373	-0.261
O=C(Oc1ccccc1)c1cc(Cl)cc2c(Cl)cc(C=NO)cc12 + Cl (hydrogen chloride) ⇌ O=C(Oc1ccccc1)c1cc(Cl)cc2ccc(C=NO)cc12 + ClCl (chlorine)	reverse of the chlorination of the aromatic ring	1.232	1.198
Cc1cc(Cl)cc2ccc(C=NO)cc12 + O=COc1ccccc1 ⇌ O=C(Oc1ccccc1)c1cc(Cl)cc2ccc(C=NO)cc12 + C (methane)	reverse of the exchange of groups with methane	-0.302	-0.170
COC(O)(CBr)c1cccc(Cl)c1 ⇌ O=C(CBr)c1cccc(Cl)c1 + CO (methanol)	reverse of the addition of methanol to the carbonyl group	0.493	-0.076
O=C(CBr)c1cccc(Cl)c1Cl + Cl (hydrogen chloride) ⇌ O=C(CBr)c1cccc(Cl)c1 + ClCl (chlorine)	reverse of the chlorination of the aromatic ring	1.016	0.983
CCBr (bromoethane) + O=Cc1cccc(Cl)c1 ⇌ O=C(CBr)c1cccc(Cl)c1 + C (methane)	reverse of the exchange of groups with methane	-0.206	-0.099
O=C(CBr)c1cc(Cl)cc([N+](=O)[O-])c1 + O (water) ⇌ O=C(CBr)c1cccc(Cl)c1 + O[N+](=O)[O-] (nitric acid)	reverse of the nitration of the aromatic ring with nitric acid	1.210	1.141